# Tautomers, calculated (isolated molecules, 298.15 K, machine-learned potential, ±0.02 eV)

| tautomer A | tautomer B | ΔH (A to B) (eV) | ΔG (A to B) (eV) |
| --- | --- | --- | --- |
| C=CCCCC(=O)C=NC(C)=O | C=CCC=CC(=O)CNC(C)=O | -0.429 | -0.433 |
| C=C(O)NCC(=O)C=CC=CC | C=CCC=CC(=O)CNC(C)=O | -0.833 | -0.884 |
| CC=CC=CC(O)=CNC(C)=O | C=CCC=CC(=O)CNC(C)=O | 0.084 | 0.026 |
| C=CC=CCC(=O)CNC(C)=O | C=CCC=CC(=O)CNC(C)=O | 0.086 | 0.080 |
| C=CC=CCC(=O)COC | C=CCC=CC(=O)COC | 0.125 | 0.129 |
| C=CC=CCC(O)=COC | C=CCC=CC(=O)COC | -0.182 | -0.182 |
| CC=CC=CC(=O)COC | C=CCC=CC(=O)COC | 0.304 | 0.307 |
| C=CC=CC=C(O)COC | C=CCC=CC(=O)COC | 0.002 | -0.016 |
| C=CC=CC=C(O)COC(=C)O | C=CCC=CC(=O)COC(C)=O | -1.287 | -1.319 |
| C=CC=CCC(O)=COC(=C)O | C=CCC=CC(=O)COC(C)=O | -1.571 | -1.594 |
| C=CC=CCC(=O)COC(C)=O | C=CCC=CC(=O)COC(C)=O | 0.103 | 0.097 |
| C=CCC=CC(=O)COC(=C)O | C=CCC=CC(=O)COC(C)=O | -1.162 | -1.179 |
| C=CC=CC=C(O)CS | C=CCC=CC(=O)CS | -0.005 | -0.028 |
| C=CCC=CC(O)=CS | C=CCC=CC(=O)CS | -0.176 | -0.183 |
| C=CC=CCC(=O)CS | C=CCC=CC(=O)CS | 0.119 | 0.127 |
| CC=CC=CC(=O)CS | C=CCC=CC(=O)CS | 0.331 | 0.349 |
| C=CC=CCC(O)=CS(C)(=O)=O | C=CCC=CC(=O)CS(C)(=O)=O | -0.061 | -0.074 |
| CC=CC=CC(=O)CS(C)(=O)=O | C=CCC=CC(=O)CS(C)(=O)=O | 0.295 | 0.313 |
| C=CC=CCC(=O)CS(C)(=O)=O | C=CCC=CC(=O)CS(C)(=O)=O | 0.090 | 0.079 |
| CC=CC=CC(O)=CS(C)(=O)=O | C=CCC=CC(=O)CS(C)(=O)=O | 0.182 | 0.178 |
| C=C(O)C=C(O)C=CCC(C)(C)C | CC(=O)CC(=O)C=CCC(C)(C)C | -0.639 | -0.668 |
| CC(O)=CC(=O)C=CCC(C)(C)C | CC(=O)CC(=O)C=CCC(C)(C)C | 0.123 | 0.094 |
| CC(=O)CC(=O)CC=CC(C)(C)C | CC(=O)CC(=O)C=CCC(C)(C)C | -0.146 | -0.143 |
| CC(O)=CC(=O)CC=CC(C)(C)C | CC(=O)CC(=O)C=CCC(C)(C)C | 0.007 | -0.026 |
| C=C(O)C=C(O)CC=CC(C)C | CC(=O)CC(=O)C=CCC(C)C | -0.794 | -0.832 |
| C=C(O)CC(=O)C=CCC(C)C | CC(=O)CC(=O)C=CCC(C)C | -0.515 | -0.539 |
| C=C(O)C=C(O)C=CCC(C)C | CC(=O)CC(=O)C=CCC(C)C | -0.623 | -0.656 |
| CC(=O)C=C(O)CC=CC(C)C | CC(=O)CC(=O)C=CCC(C)C | 0.029 | 0.019 |
| CC(=O)CC(O)=CC=CC(F)(F)F | CC(=O)CC(=O)C=CCC(F)(F)F | -0.264 | -0.280 |
| C=C(O)CC(=O)C=CCC(F)(F)F | CC(=O)CC(=O)C=CCC(F)(F)F | -0.498 | -0.526 |
| CC(=O)C=C(O)C=CCC(F)(F)F | CC(=O)CC(=O)C=CCC(F)(F)F | 0.201 | 0.182 |
| CC(=O)C=C(O)CC=CC(F)(F)F | CC(=O)CC(=O)C=CCC(F)(F)F | -0.024 | -0.046 |